## Calculated proton affinities (isolated molecules, 298.15 K, ±0.4 kcal/mol)

### Cc1cc(CN)no1

ion formed: atom | proton affinity (kcal/mol)
Cc1cc(C[NH3+])no1: N | 220.2
Cc1cc(CN)[nH+]o1: N | 219.3

### O=CC1CNC1

O=CC1C[NH2+]C1: N | 222.6